# Enthalpies of homolysis, computed (isolated molecules, 298.15 K, some bonds left out, ±0.02 eV)

## C=Cc1cnc(C)nc1

| bond | radicals formed | enthalpy of homolysis (eV) |
| --- | --- | --- |
| C-H | [CH2]c1ncc(C=C)cn1 + [H] | 3.948 |
| C-C | C=Cc1cn[c]nc1 + [CH3] | 4.472 |
| C-H | C=[C]c1cnc(C)nc1 + [H] | 4.496 |
| C-H | C=Cc1[c]nc(C)nc1 + [H] | 4.599 |
| C-H | [CH]=Cc1cnc(C)nc1 + [H] | 4.816 |
| C-C | [CH]=C + Cc1nc[c]cn1 | 5.096 |

## CC(C)O

| bond | radicals formed | enthalpy of homolysis (eV) |
| --- | --- | --- |
| C-C | [CH3] + C[CH]O | 3.762 |
| C-H | C[C](C)O + [H] | 4.074 |
| C-O | C[CH]C + [OH] | 4.135 |
| C-H | [CH2]C(C)O + [H] | 4.432 |
| O-H | CC(C)[O] + [H] | 4.606 |

## CC(=O)NCO

| bond | radicals formed | enthalpy of homolysis (eV) |
| --- | --- | --- |
| C-C | [CH3] + O=[C]NCO | 3.893 |
| C-O | [CH2]NC(C)=O + [OH] | 4.035 |
| C-H | CC(=O)N[CH]O + [H] | 4.035 |
| C-N | C[C]=O + [NH]CO | 4.225 |
| C-N | CC([NH])=O + [CH2]O | 4.241 |
| C-H | [CH2]C(=O)NCO + [H] | 4.266 |
| O-H | CC(=O)NC[O] + [H] | 4.670 |
| N-H | CC(=O)[N]CO + [H] | 4.701 |

## Nc1cnccc1S

| bond | radicals formed | enthalpy of homolysis (eV) |
| --- | --- | --- |
| S-H | Nc1cnccc1[S] + [H] | 3.381 |
| N-H | [NH]c1cnccc1S + [H] | 3.814 |
| C-S | Nc1[c]ccnc1 + [SH] | 3.878 |
| C-N | [NH2] + Sc1[c]cncc1 | 4.578 |
| C-H | Nc1[c]nccc1S + [H] | 4.607 |
| C-H | Nc1cn[c]cc1S + [H] | 4.703 |
| C-H | Nc1cnc[c]c1S + [H] | 4.925 |

## CC(=O)NC1C=CC(CCl)C=C1

| bond | radicals formed | enthalpy of homolysis (eV) |
| --- | --- | --- |
| C-C | CC(=O)NC1C=C[CH]C=C1 + [CH2]Cl | 2.811 |
| C-N | CC([NH])=O + ClCC1C=C[CH]C=C1 | 3.132 |
| C-H | CC(=O)NC1C=C[C](CCl)C=C1 + [H] | 3.271 |
| C-H | CC(=O)N[C]1C=CC(CCl)C=C1 + [H] | 3.301 |
| C-Cl | [CH2]C1C=CC(NC(C)=O)C=C1 + [Cl] | 3.730 |
| C-C | [CH3] + O=[C]NC1C=CC(CCl)C=C1 | 3.822 |
| C-N | C[C]=O + [NH]C1C=CC(CCl)C=C1 | 4.247 |
| C-H | CC(=O)NC1C=CC([CH]Cl)C=C1 + [H] | 4.264 |
| C-H | [CH2]C(=O)NC1C=CC(CCl)C=C1 + [H] | 4.270 |
| N-H | CC(=O)[N]C1C=CC(CCl)C=C1 + [H] | 4.749 |
| C-H | CC(=O)NC1C=[C]C(CCl)C=C1 + [H] | 4.782 |
| C-H | CC(=O)NC1[C]=CC(CCl)C=C1 + [H] | 4.814 |

## COCC(=O)N=[N+]=[N-]

| bond | radicals formed | enthalpy of homolysis (eV) |
| --- | --- | --- |
| C-N | COC[C]=O + [N]=[N+]=[N-] | 3.349 |
| C-O | C[O] + [CH2]C(=O)N=[N+]=[N-] | 3.392 |
| C-C | [CH2]OC + [N-]=[N+]=N[C]=O | 3.644 |
| C-H | CO[CH]C(=O)N=[N+]=[N-] + [H] | 3.687 |
| C-O | [CH3] + [N-]=[N+]=NC(=O)C[O] | 3.707 |
| C-H | [CH2]OCC(=O)N=[N+]=[N-] + [H] | 4.241 |

## CS(=O)(=O)c1nc2ccc(C=O)cc2[nH]1

| bond | radicals formed | enthalpy of homolysis (eV) |
| --- | --- | --- |
| C-S | [CH3] + O=Cc1ccc2nc([S](=O)=O)[nH]c2c1 | 3.242 |
| C-S | C[S](=O)=O + O=Cc1ccc2n[c][nH]c2c1 | 3.575 |
| C-H | CS(=O)(=O)c1nc2ccc([C]=O)cc2[nH]1 + [H] | 3.952 |
| C-C | CS(=O)(=O)c1nc2cc[c]cc2[nH]1 + [CH]=O | 4.322 |
| N-H | CS(=O)(=O)C1=Nc2ccc(C=O)cc2[N]1 + [H] | 4.517 |
| C-H | [CH2]S(=O)(=O)c1nc2ccc(C=O)cc2[nH]1 + [H] | 4.549 |
| C-H | CS(=O)(=O)c1nc2c[c]c(C=O)cc2[nH]1 + [H] | 4.942 |
| C-H | CS(=O)(=O)c1nc2ccc(C=O)[c]c2[nH]1 + [H] | 4.984 |
| C-H | CS(=O)(=O)c1nc2[c]cc(C=O)cc2[nH]1 + [H] | 4.999 |

## O=C(CC(F)F)NC1CCCNC1

| bond | radicals formed | enthalpy of homolysis (eV) |
| --- | --- | --- |
| C-C | O=[C]NC1CCCNC1 + [CH2]C(F)F | 3.789 |
| C-C | [CH2]C(=O)NC1CCCNC1 + F[CH]F | 3.897 |
| C-H | O=C(CC(F)F)NC1[CH]NCCC1 + [H] | 3.950 |
| N-H | O=C(CC(F)F)NC1CCC[N]C1 + [H] | 4.106 |
| C-H | O=C(CC(F)F)N[C]1CCCNC1 + [H] | 4.170 |
| C-H | O=C(CC(F)F)NC1C[CH]CNC1 + [H] | 4.237 |
| C-H | O=C([CH]C(F)F)NC1CCCNC1 + [H] | 4.268 |
| C-N | [NH]C(=O)CC(F)F + [CH]1CCCNC1 | 4.299 |
| C-H | O=C(CC(F)F)NC1[CH]CCNC1 + [H] | 4.304 |
| C-N | O=[C]CC(F)F + [NH]C1CCCNC1 | 4.307 |
| C-H | O=C(C[C](F)F)NC1CCCNC1 + [H] | 4.471 |
| N-H | O=C(CC(F)F)[N]C1CCCNC1 + [H] | 4.629 |
| C-F | O=C(C[CH]F)NC1CCCNC1 + [F] | 5.239 |